Computed geometry (isolated molecules, Å, at the energy minimum)

21
C6H12O2S
O 0.8800 1.5565 -2.2916
C -0.0192 -1.7303 0.6381
H 1.6500 -0.0095 -1.4807
S -0.4715 1.6065 -1.6602
H 1.9044 -1.5689 1.5436
H 0.6595 -2.2737 2.5940
H -0.6725 3.9523 -1.6514
H -1.5277 -2.8436 -0.3263
H -0.4084 -1.1555 -1.3685
C 0.8569 -1.5202 1.8349
C 0.1661 -0.7767 -0.5136
O 1.5417 -0.7143 -0.8240
H 0.2870 3.3684 -0.2630
H 0.6931 -0.5363 2.2787
C -0.3615 0.6187 -0.1543
H -1.5046 3.2258 -0.2512
C -0.9300 -2.7011 0.5640
H -1.3667 0.5671 0.2679
H -1.0933 -3.3809 1.3888
C -0.6051 3.2059 -0.8644
H 0.3219 1.1099 0.5393

Structure: C=C(C)[C@H](O)C[S@@](C)=O

29
C12H13F3O
H -1.4471 -0.1769 1.3509
F -3.1153 3.8332 -0.6588
H 0.7600 -0.8943 2.1754
H -1.0486 -3.7679 0.3851
C -1.1129 2.6002 -0.5462
H 2.0993 -1.0582 -0.5496
C 1.6330 -1.5352 0.3192
H -2.8100 1.5590 0.2500
H 0.3816 -3.7681 1.4314
F -1.3166 4.8059 -1.3401
C 0.2737 2.6434 -0.6425
C -1.7331 1.5844 0.1711
O 2.5799 -2.3690 0.9831
C -0.9607 0.6099 0.7900
F -2.2128 3.2489 -2.5210
H 0.7530 3.4413 -1.1908
H 2.1141 1.7041 -0.0863
H 2.8219 -3.0740 0.3782
C 0.4301 0.6342 0.7024
C 1.0345 1.6641 -0.0194
H -0.8105 -2.4944 1.5817
H 2.2082 -0.0244 1.6929
C -0.3014 -3.1384 0.8626
C 0.4441 -2.3305 -0.1582
C 0.0992 -2.3045 -1.4471
H 0.6559 -1.7127 -2.1615
C 1.2711 -0.4427 1.3251
C -1.9397 3.6246 -1.2614
H -0.7508 -2.8621 -1.8163

Structure: C=C(C)[C@H](O)Cc1ccc(C(F)(F)F)cc1

30
C12H16O2
H 1.3694 0.9387 -1.4916
C 0.6594 -0.1192 0.2253
H -0.0766 -2.5779 2.4547
C 0.0882 -1.9539 4.8667
H 1.2601 1.8685 0.7732
H -1.8486 -0.9312 -3.6886
H -0.1559 2.1470 -4.7979
C -1.3387 -0.0542 -4.0645
C 0.6652 0.1402 -1.2549
C 0.2878 -1.3599 0.7328
C 0.5022 -0.5705 2.9959
H 0.0956 -1.8491 5.9461
H -1.1220 1.5702 -0.1577
H 0.9760 -0.7554 -1.7953
H -1.4168 -0.2846 -1.5450
H -1.3336 0.0999 -5.1348
H 1.1120 1.4644 3.2136
H 0.8057 -2.7210 4.5703
H 1.0101 2.0271 -3.4781
H -0.4769 2.9261 -3.2373
O 0.4506 -0.6889 4.3493
C -0.7432 0.8063 -3.2376
O -1.1808 1.7229 -1.1053
C 0.8803 0.6801 2.5074
C 0.2095 -1.5988 2.1036
H 0.0571 -2.1669 0.0485
C 0.9578 0.8961 1.1407
C -0.7297 0.5421 -1.7567
C -0.0538 2.0467 -3.7196
H -0.9104 -2.2449 4.5368

Structure: C=C(C)[C@H](O)Cc1ccc(OC)cc1

19
C6H10F2O
H -0.6472 0.5138 -1.4705
H -1.7891 -2.4507 0.7301
H 0.9612 0.7993 1.1018
H -0.7606 1.1539 0.9058
H 1.3282 -0.8891 -0.9619
C 0.0542 0.5075 0.5747
F 1.6205 2.6178 -0.4335
H -1.8886 -1.2243 -0.5360
H 0.9312 2.3035 -2.2670
C 0.6230 2.1690 -1.2319
F -0.4649 2.9503 -0.9929
H 1.6452 -1.4094 1.5962
C 0.6558 -1.7647 1.3405
C -0.2710 -0.9340 0.8528
O 1.3423 -0.0437 -1.4225
H 0.4365 -2.8082 1.5209
C 0.2751 0.7295 -0.9194
H -2.3927 -0.8284 1.0953
C -1.6591 -1.3922 0.5175

Structure: C=C(C)C[C@H](O)C(F)F

20
C6H11NO2
C 1.9922 -0.8778 -0.6350
H 2.5113 -1.4652 0.1237
C -0.2131 -1.5827 -1.5222
C -0.1184 -0.7199 0.8030
H 2.3536 -1.1808 -1.6149
C 0.5089 -1.0760 -0.5173
H -1.9888 2.0072 -1.3330
H 0.8630 1.2075 0.8627
H -1.1460 -1.0817 0.8526
O -1.9602 2.2568 1.1387
H 0.2481 -1.8628 -2.4595
O -0.2617 0.9085 2.5496
H -0.9757 1.5549 2.6564
C -1.1937 1.5813 0.4725
H -1.2774 -1.7478 -1.4189
H -0.7307 0.8173 -1.3736
N -1.2271 1.5374 -0.8772
H 2.2739 0.1636 -0.4744
H 0.4384 -1.2128 1.6025
C -0.0966 0.7728 1.1642

Structure: C=C(C)C[C@H](O)C(N)=O

22
C7H12O3
H -2.0986 -0.8676 0.8732
C 1.4557 1.1387 0.8495
C 1.9447 1.0021 2.0847
C -0.0057 0.8986 0.5784
C -1.7798 -0.7052 -0.1566
H -0.5326 0.8257 1.5313
O -3.3567 -2.3876 -0.6727
O -1.4116 -2.4650 -1.7681
H 0.2803 -1.1930 0.1821
C 2.3241 1.5414 -0.3050
H -3.5033 -3.1521 -1.2450
H -0.4302 1.7422 0.0265
H -0.0896 -0.9344 -2.0545
H 2.9921 1.1710 2.2941
H -2.3736 0.1229 -0.5511
O 0.0918 -0.1197 -1.5724
C -2.1259 -1.9297 -0.9540
H 2.3359 0.7666 -1.0690
H 1.3095 0.7248 2.9153
H 1.9296 2.4403 -0.7815
C -0.2977 -0.3586 -0.2317
H 3.3416 1.7386 0.0265

Structure: C=C(C)C[C@H](O)CC(=O)O